Calculated conformers of C=C[C@]1(N)CC[C@H]2CC[C@@H](Cc3cccc(N(C)C)c3)[C@H]2CC1 (isolated molecules, atoms numbered as in the SMILES, hydrogens last, from a machine-learned potential, ±0.004 eV)

conformer,shape,energy above the lowest (eV)
1,C1-C2-C3-N4 -9°; C2-C3-N4-H27 173°; C9-C10-C11-C12 -67°; C10-C11-C12-C13 104°; C15-C16-N17-C18 -161°,0.000
2,C1-C2-C3-N4 -128°; C2-C3-N4-H27 64°; C9-C10-C11-C12 -68°; C10-C11-C12-C13 -84°; C15-C16-N17-C18 163°,0.013
3,C1-C2-C3-N4 -11°; C2-C3-N4-H27 174°; C9-C10-C11-C12 -179°; C10-C11-C12-C13 -114°; C15-C16-N17-C18 -162°,0.014
4,C1-C2-C3-N4 5°; C2-C3-N4-H27 -179°; C9-C10-C11-C12 -67°; C10-C11-C12-C13 -77°; C15-C16-N17-C18 162°,0.015
5,C1-C2-C3-N4 -135°; C2-C3-N4-H27 180°; C9-C10-C11-C12 -67°; C10-C11-C12-C13 -80°; C15-C16-N17-C18 -163°,0.085